# Calculated isomers (gas phase, 298.15 K, machine-learned potential, ±0.3 kcal/mol)

## C7H15NO2S

isomer: relative enthalpy (kcal/mol)
CC(C)(C)[C@@H]1N[C@@H]1S(C)(=O)=O: 7.4
CC(C)(C)[C@@H]1N[C@H]1S(C)(=O)=O: 0.0

## C16H20O

O=C1[C@@H](Cc2ccccc2)CC[C@@H]1C1CCC1: 0.9
O=C1[C@@H](Cc2ccccc2)CC[C@H]1C1CCC1: 0.0

## C3H7ClO2Si

O=C(C[SiH3])OCCl: 38.6
O=C[SiH2]OCCCl: 36.0
O=C(O)C[C@@H]([SiH3])Cl: 30.5
O=C(O)C[SiH2]CCl: 21.4
COC(=O)C[SiH2]Cl: 1.2
CC(=O)O[SiH2]CCl: 0.0